Enthalpies of isomers (computed, gas phase, 298.15 K)

**C16H24N2O5S (±0.015 eV)**

| isomer | relative enthalpy (eV) |
| --- | --- |
| C[C@H]([C@H]1COCC[C@@]2(C)O[C@@H](C(=O)O)C[C@H]12)[C@@H](C#N)SCC(N)=O | 0.050 |
| C[C@H]([C@H]1COCC[C@]2(C)O[C@@H](C(=O)O)C[C@H]12)[C@H](C#N)SCC(N)=O | 0.206 |
| C[C@H]([C@H]1COCC[C@@]2(C)O[C@H](C(=O)O)C[C@H]12)[C@H](C#N)SCC(N)=O | 0.102 |
| C[C@H]([C@H]1COCC[C@@]2(C)O[C@@H](C(=O)O)C[C@@H]12)[C@@H](C#N)SCC(N)=O | 0.000 |

**C8H11N3 (±0.02 eV)**

| isomer | relative enthalpy (eV) |
| --- | --- |
| CC(C)(C)c1cc(C#N)[nH]n1 | 0.263 |
| CC(C)c1cc(CC#N)[nH]n1 | 0.307 |
| CN(/C=C/CC#N)CCC#N | 1.094 |
| C#CCc1cc(N(C)C)[nH]n1 | 2.443 |
| CC#Cc1cc(N(C)C)n[nH]1 | 2.101 |
| N#CC(N)(C#N)CC1CCC1 | 1.376 |
| CC(C)(C)c1cc(C#N)n[nH]1 | 0.227 |
| Nc1nccc(C2CCC2)n1 | 0.000 |

**C8H8O2 (±0.009 eV)**

| isomer | relative enthalpy (eV) |
| --- | --- |
| O=CC/C=C\c1ccco1 | 0.017 |
| O=CC/C=C/c1ccco1 | 0.000 |

**C8H13NO (±0.009 eV)**

| isomer | relative enthalpy (eV) |
| --- | --- |
| C=C(C)CC(=O)/N=C\CC | 0.044 |
| C=C(C)CC(=O)/N=C/CC | 0.000 |

**C10H18ClN3O4 (±0.012 eV)**

| isomer | relative enthalpy (eV) |
| --- | --- |
| CC(C)[C@H]1N[C@H]2CO[C@@H](Cl)[C@@H](NN)[C@]2(C(=O)O)O1 | 0.592 |
| CC(C)[C@H]1N[C@H]2CO[C@H](Cl)[C@@H](NN)[C@@]2(C(=O)O)O1 | 0.000 |
| CC(C)[C@H]1N[C@H]2CO[C@H](Cl)[C@@H](NN)[C@]2(C(=O)O)O1 | 0.335 |
| CC(C)[C@H]1N[C@@H]2CO[C@H](Cl)[C@@H](NN)[C@]2(C(=O)O)O1 | 0.049 |

**C7H11NO2S (±0.02 eV)**

| isomer | relative enthalpy (eV) |
| --- | --- |
| C=C(C)[C@H]1NC(=O)[C@@H]1[S@@](C)=O | 2.245 |
| NC(=O)[C@H]1C[C@H](S)CCC1=O | 0.000 |
| C[S@](=O)[C@H]1NC(=O)[C@@H]1C1CC1 | 2.725 |
| NC(=O)[C@H]1CCC(=O)[C@H](S)C1 | 0.076 |